Calculated geometry (isolated molecules, Å, at the energy minimum):

CN(C)[C@H]1C[C@H](F)[C@H]2N[C@]([C@H](Cl)CO)(P(C)C)CC[C@H]2S1, C14H27ClFN2OPS:

48
CN(C)[C@H]1C[C@H](F)[C@H]2N[C@]([C@H](Cl)CO)(P(C)C)CC[C@H]2S1
C -0.53 1.17 4.16
N 0.72 0.44 4.15
C 1.81 1.26 4.66
C 1.05 -0.18 2.89
C 0.06 -1.27 2.51
C 0.52 -2.08 1.32
F 1.72 -2.72 1.65
C 0.78 -1.30 0.04
N -0.51 -0.86 -0.48
C -0.48 -0.07 -1.74
C -1.93 0.45 -1.84
Cl -2.24 1.34 -3.38
C -2.40 1.35 -0.69
O -1.96 2.69 -0.75
P 0.07 -1.29 -3.10
C 0.49 -0.27 -4.57
C -1.52 -2.02 -3.64
C 0.53 1.07 -1.61
C 1.89 0.60 -1.10
C 1.73 -0.13 0.23
S 1.19 1.04 1.50
H -1.35 0.52 3.86
H -0.72 1.51 5.17
H -0.52 2.04 3.49
H 1.97 2.17 4.06
H 2.73 0.69 4.67
H 1.57 1.56 5.68
H 2.04 -0.63 3.00
H -0.07 -1.94 3.36
H -0.90 -0.83 2.25
H -0.20 -2.88 1.11
H 1.28 -1.99 -0.66
H -1.10 -1.67 -0.62
H -2.60 -0.40 -1.88
H -3.50 1.31 -0.67
H -2.01 0.94 0.24
H -2.26 3.05 -1.59
H 1.40 0.30 -4.37
H 0.73 -0.97 -5.38
H -0.30 0.39 -4.90
H -2.23 -1.29 -4.05
H -1.99 -2.56 -2.82
H -1.29 -2.76 -4.42
H 0.13 1.81 -0.91
H 0.63 1.57 -2.57
H 2.35 -0.09 -1.81
H 2.55 1.46 -0.98
H 2.70 -0.54 0.54

Rotational constants (GHz): 0.415, 0.162, 0.139

CN(C)[C@H]1C[C@H](F)CC[C@H]1NN, C8H18FN3:

30
CN(C)[C@H]1C[C@H](F)CC[C@H]1NN
C 0.78 -0.11 -2.56
N 1.18 -0.48 -1.21
C 1.93 -1.73 -1.28
C 0.01 -0.58 -0.32
C 0.40 -1.14 1.05
C -0.76 -1.16 2.02
F -1.70 -2.10 1.55
C -1.45 0.17 2.15
C -1.85 0.72 0.79
C -0.66 0.79 -0.16
N 0.34 1.73 0.34
N -0.13 3.07 0.18
H 1.66 -0.10 -3.20
H 0.34 0.89 -2.57
H 0.05 -0.81 -2.98
H 2.71 -1.63 -2.02
H 2.40 -1.96 -0.33
H 1.29 -2.58 -1.57
H -0.74 -1.26 -0.77
H 1.20 -0.53 1.48
H 0.76 -2.16 0.96
H -0.43 -1.53 2.99
H -2.32 0.07 2.80
H -0.75 0.86 2.63
H -2.61 0.07 0.34
H -2.28 1.71 0.88
H -1.04 1.12 -1.14
H 1.20 1.57 -0.18
H 0.33 3.65 0.87
H 0.12 3.44 -0.74

Rotational constants (GHz): 1.043, 0.854, 0.552

CN(C)[C@H]1C[C@@H](F)CC[C@H]1NN, C8H18FN3:

30
CN(C)[C@H]1C[C@@H](F)CC[C@H]1NN
C 1.37 -0.52 2.49
N 0.73 0.38 1.55
C 1.48 1.63 1.51
C 0.61 -0.20 0.20
C -0.03 -1.59 0.24
C -0.21 -2.15 -1.15
F -0.80 -3.41 -1.05
C -1.05 -1.25 -2.02
C -0.41 0.12 -2.10
C -0.20 0.74 -0.72
N -1.49 1.01 -0.08
N -2.10 2.14 -0.69
H 2.36 -0.87 2.13
H 0.75 -1.39 2.68
H 1.52 -0.00 3.43
H 0.95 2.39 0.94
H 1.59 2.00 2.53
H 2.48 1.50 1.08
H 1.61 -0.30 -0.25
H 0.58 -2.28 0.81
H -1.01 -1.52 0.72
H 0.77 -2.30 -1.62
H -2.05 -1.18 -1.58
H -1.15 -1.69 -3.02
H 0.57 0.05 -2.59
H -1.02 0.80 -2.68
H 0.36 1.67 -0.86
H -1.32 1.16 0.91
H -1.81 3.00 -0.24
H -3.10 2.05 -0.56

Rotational constants (GHz): 1.064, 0.776, 0.518